Computed bond lengths and angles (isolated molecules, atoms numbered as in the SMILES, hydrogens last):

CC(=O)ONC(=O)N[SiH3]

bond: length (Å)
- C1-C2: 1.495
- C2=O3: 1.199
- C2-O4: 1.366
- O4-N5: 1.422
- N5-C6: 1.406
- C6=O7: 1.214
- C6-N8: 1.358
- N8-Si9: 1.748
- C1-H10: 1.086
- C1-H11: 1.089
- C1-H12: 1.084
- N5-H13: 1.017
- N8-H14: 1.005
- Si9-H15: 1.468
- Si9-H16: 1.468
- Si9-H17: 1.474

angle: value (degrees)
- C1-C2-O3: 127.1
- C1-C2-O4: 110.2
- O3-C2-O4: 122.7
- C2-O4-N5: 113.0
- O4-N5-C6: 113.1
- N5-C6-O7: 119.5
- N5-C6-N8: 117.3
- O7-C6-N8: 123.1
- C6-N8-Si9: 118.0

CC(=O)ONC(=O)Nc1ccc(C(F)(F)F)cc1

bond: length (Å)
- C1-C2: 1.495
- C2=O3: 1.198
- C2-O4: 1.369
- O4-N5: 1.424
- N5-C6: 1.414
- C6=O7: 1.209
- C6-N8: 1.362
- N8-C9: 1.402
- C9:C10: 1.395
- C10:C11: 1.389
- C11:C12: 1.389
- C12-C13: 1.497
- C13-F14: 1.337
- C13-F15: 1.338
- C13-F16: 1.342
- C12:C17: 1.390
- C17:C18: 1.384
- C18:C9: 1.397
- C1-H19: 1.086
- C1-H20: 1.089
- C1-H21: 1.084
- N5-H22: 1.018
- N8-H23: 1.005
- C10-H24: 1.076
- C11-H25: 1.080
- C17-H26: 1.080
- C18-H27: 1.082

angle: value (degrees)
- C1-C2-O3: 127.2
- C1-C2-O4: 110.3
- O3-C2-O4: 122.5
- C2-O4-N5: 112.9
- O4-N5-C6: 113.7
- N5-C6-O7: 118.8
- N5-C6-N8: 114.1
- O7-C6-N8: 127.0
- C6-N8-C9: 127.4
- N8-C9-C10: 123.5
- N8-C9-C18: 116.7
- C10-C9-C18: 119.8
- C9-C10-C11: 119.2
- C10-C11-C12: 120.9

CC(=O)ONC(=O)Nc1ccc([N+](=O)[O-])cc1

bond: length (Å)
- C1-C2: 1.494
- C2=O3: 1.197
- C2-O4: 1.370
- O4-N5: 1.423
- N5-C6: 1.412
- C6=O7: 1.208
- C6-N8: 1.364
- N8-C9: 1.398
- C9:C10: 1.399
- C10:C11: 1.382
- C11:C12: 1.387
- C12-N13: 1.463
- N13=O14: 1.223
- N13-O15: 1.222
- C12:C16: 1.384
- C16:C17: 1.388
- C17:C9: 1.397
- C1-H18: 1.086
- C1-H19: 1.084
- C1-H20: 1.089
- N5-H21: 1.017
- N8-H22: 1.005
- C10-H23: 1.082
- C11-H24: 1.078
- C16-H25: 1.078
- C17-H26: 1.076

angle: value (degrees)
- C1-C2-O3: 127.3
- C1-C2-O4: 110.3
- O3-C2-O4: 122.5
- C2-O4-N5: 112.9
- O4-N5-C6: 113.8
- N5-C6-O7: 119.1
- N5-C6-N8: 113.9
- O7-C6-N8: 126.9
- C6-N8-C9: 127.3
- N8-C9-C10: 116.7
- N8-C9-C17: 123.4
- C10-C9-C17: 120.0
- C9-C10-C11: 120.7
- C10-C11-C12: 118.6

CC(=O)ONC(=O)Nc1ccco1

bond: length (Å)
- C1-C2: 1.495
- C2=O3: 1.198
- C2-O4: 1.368
- O4-N5: 1.424
- N5-C6: 1.413
- C6=O7: 1.208
- C6-N8: 1.360
- N8-C9: 1.386
- C9:C10: 1.354
- C10:C11: 1.437
- C11:C12: 1.350
- C12:O13: 1.373
- O13:C9: 1.353
- C1-H14: 1.089
- C1-H15: 1.084
- C1-H16: 1.086
- N5-H17: 1.018
- N8-H18: 1.005
- C10-H19: 1.072
- C11-H20: 1.075
- C12-H21: 1.073

angle: value (degrees)
- C1-C2-O3: 127.2
- C1-C2-O4: 110.3
- O3-C2-O4: 122.6
- C2-O4-N5: 112.9
- O4-N5-C6: 113.2
- N5-C6-O7: 119.7
- N5-C6-N8: 114.6
- O7-C6-N8: 125.5
- C6-N8-C9: 122.9
- N8-C9-C10: 134.8
- N8-C9-O13: 113.2
- C10-C9-O13: 112.1
- C9-C10-C11: 104.8
- C10-C11-C12: 107.0

CC(C)(C)NC(=O)N[C@H]1CO1

bond: length (Å)
- C1-C2: 1.527
- C2-C3: 1.523
- C2-C4: 1.525
- C2-N5: 1.471
- N5-C6: 1.363
- C6=O7: 1.217
- C6-N8: 1.393
- N8-C9: 1.412
- C9-C10: 1.458
- C10-O11: 1.430
- O11-C9: 1.431
- C1-H12: 1.087
- C1-H13: 1.090
- C1-H14: 1.091
- C3-H15: 1.092
- C3-H16: 1.089
- C3-H17: 1.090
- C4-H18: 1.090
- C4-H19: 1.090
- C4-H20: 1.086
- N5-H21: 1.008
- N8-H22: 1.006
- C9-H23: 1.085
- C10-H24: 1.082
- C10-H25: 1.081

angle: value (degrees)
- C1-C2-C3: 109.9
- C1-C2-C4: 110.7
- C1-C2-N5: 110.9
- C3-C2-C4: 109.6
- C3-C2-N5: 105.8
- C4-C2-N5: 109.8
- C2-N5-C6: 123.2
- N5-C6-O7: 125.5
- N5-C6-N8: 113.3
- O7-C6-N8: 121.1
- C6-N8-C9: 121.8
- N8-C9-C10: 119.1
- N8-C9-O11: 116.0
- C10-C9-O11: 59.3